Reaction energies, computed (gas phase, 298.15 K, ±3 kJ/mol)

reaction                                                                        type                                             ΔH (kJ/mol)  Gibbs energy of reaction (kJ/mol)
NNc1ccno1 + nitric acid (O[N+](=O)[O-]) -> NNc1cc([N+](=O)[O-])no1 + water (O)  nitration of the aromatic ring with nitric acid  -93.5        -89.0